Conformers, calculated (gas phase, atoms numbered as in the SMILES, hydrogens last, ±0.004 eV)

C=C[C@@H](CC#N)N/C=C\C(N)=O:

conformer  shape                                                                                                                          relative energy (eV)
1          C1-C2-C3-C4 -129°; C2-C3-C4-C5 -173°; C2-C3-N7-C8 142°; C3-N7-C8-C9 175°; C8-C9-C10-N11 180°; hydrogen bond N7-H···O12 1.88 Å  0.000
2          C1-C2-C3-C4 115°; C2-C3-C4-C5 -65°; C2-C3-N7-C8 50°; C3-N7-C8-C9 165°; C8-C9-C10-N11 -179°; hydrogen bond N7-H···O12 1.89 Å    0.033
3          C1-C2-C3-C4 103°; C2-C3-C4-C5 -65°; C2-C3-N7-C8 150°; C3-N7-C8-C9 168°; C8-C9-C10-N11 -179°; hydrogen bond N7-H···O12 1.89 Å   0.056
4          C1-C2-C3-C4 116°; C2-C3-C4-C5 -173°; C2-C3-N7-C8 97°; C3-N7-C8-C9 -165°; C8-C9-C10-N11 179°; hydrogen bond N7-H···O12 1.88 Å   0.057

C=C[C@@H](CC#N)N/C=C/CC#N:

conformer  shape                                                                                       relative energy (eV)
1          C1-C2-C3-C4 1°; C2-C3-C4-C5 67°; C2-C3-N7-C8 165°; C3-N7-C8-C9 -18°; C8-C9-C10-C11 -124°    0.000
2          C1-C2-C3-C4 116°; C2-C3-C4-C5 61°; C2-C3-N7-C8 168°; C3-N7-C8-C9 -13°; C8-C9-C10-C11 119°   0.013
3          C1-C2-C3-C4 121°; C2-C3-C4-C5 65°; C2-C3-N7-C8 66°; C3-N7-C8-C9 -146°; C8-C9-C10-C11 -121°  0.030
4          C1-C2-C3-C4 107°; C2-C3-C4-C5 -62°; C2-C3-N7-C8 66°; C3-N7-C8-C9 14°; C8-C9-C10-C11 3°      0.031
5          C1-C2-C3-C4 5°; C2-C3-C4-C5 69°; C2-C3-N7-C8 72°; C3-N7-C8-C9 15°; C8-C9-C10-C11 122°       0.032

C=C[C@@H](CC#N)N/C=C/CC(=O)O:

conformer  shape                                                                                       relative energy (eV)
1          C1-C2-C3-C4 -1°; C2-C3-C4-C5 -69°; C2-C3-N7-C8 169°; C3-N7-C8-C9 -16°; C8-C9-C10-C11 -115°  0.000
2          C1-C2-C3-C4 2°; C2-C3-C4-C5 67°; C2-C3-N7-C8 166°; C3-N7-C8-C9 -17°; C8-C9-C10-C11 -116°    0.013
3          C1-C2-C3-C4 1°; C2-C3-C4-C5 68°; C2-C3-N7-C8 165°; C3-N7-C8-C9 -15°; C8-C9-C10-C11 112°     0.021
4          C1-C2-C3-C4 112°; C2-C3-C4-C5 -69°; C2-C3-N7-C8 156°; C3-N7-C8-C9 12°; C8-C9-C10-C11 115°   0.044
5          C1-C2-C3-C4 -135°; C2-C3-C4-C5 67°; C2-C3-N7-C8 173°; C3-N7-C8-C9 137°; C8-C9-C10-C11 29°   0.053